Calculated positions (Å) and forces (eV/Å, ±0.009), distorted molecules. Atoms in the order of the SMILES, hydrogens last

Clc1cncs1

Energy above the relaxed shape: 0.190 eV

8
positions, forces
Cl 1.435 0.657 -2.298 -0.504 -0.013 0.674
C 0.496 0.344 -0.861 1.109 -0.543 -1.314
C 0.218 -0.887 -0.351 -0.140 -0.193 0.141
N -0.480 -0.861 0.805 -1.090 1.546 1.162
C -0.771 0.408 1.187 1.847 -2.763 -2.252
S -0.085 1.560 0.129 -0.588 1.211 0.526
H 0.482 -1.846 -0.770 0.116 0.175 -0.142
H -1.293 0.600 2.064 -0.750 0.581 1.204

Bond to hydrogen, length, relaxed length, force on H away from its neighbour:
C3–H7 1.079 1.078 -0.072
C5–H8 1.038 1.078 1.501

CP(C)C[C@H](CC=O)c1ccc([N+](=O)[O-])cc1

Energy above the relaxed shape: 3.842 eV

33
positions, forces
C 4.152 0.522 -0.796 0.228 -2.903 -3.552
P 3.122 0.665 0.607 -2.676 -0.984 2.042
C 2.556 2.459 0.655 3.011 -3.137 -4.921
C 1.530 -0.118 -0.241 0.041 5.747 5.362
C 0.318 -0.041 0.674 -0.130 -0.165 2.643
C 0.478 -1.000 1.914 -0.448 -1.791 -4.590
C -0.488 -0.811 2.974 0.805 -2.922 3.294
O -1.152 0.127 3.289 -0.591 1.228 -0.691
C -0.970 -0.245 -0.032 -0.310 -2.269 -1.255
C -2.028 0.639 0.137 -0.133 -2.088 -1.213
C -3.214 0.424 -0.511 0.153 -1.833 -1.440
C -3.307 -0.720 -1.391 -1.896 4.703 1.391
N -4.501 -0.853 -2.191 -2.063 0.152 1.530
O -4.578 -1.938 -2.790 -0.989 1.779 -0.195
O -5.421 0.039 -1.996 2.204 -2.690 -1.437
C -2.292 -1.538 -1.599 1.377 -1.850 -0.513
C -1.146 -1.378 -0.888 3.303 0.577 1.267
H 4.556 -0.678 -0.898 -1.655 3.168 0.102
H 5.073 0.969 -0.640 1.819 1.293 0.346
H 3.731 0.922 -1.814 0.666 -0.953 1.688
H 2.006 2.788 1.416 -3.323 0.905 2.340
H 2.473 2.631 -0.443 -1.517 0.655 0.878
H 3.445 2.957 0.804 2.492 1.138 0.589
H 1.709 -1.049 -0.412 1.222 -5.454 -2.161
H 1.314 0.622 -0.900 -0.200 1.183 -3.286
H 0.079 0.886 1.192 1.148 0.835 -0.339
H 1.506 -1.199 2.148 0.636 0.881 1.063
H 0.339 -2.047 1.443 -0.581 1.030 0.892
H -0.478 -1.737 3.699 -0.246 1.083 -0.963
H -1.942 1.386 0.823 0.265 2.163 1.626
H -4.017 1.102 -0.406 -0.766 0.326 0.027
H -2.406 -2.295 -2.323 0.014 -0.836 -0.545
H -0.223 -2.062 -1.011 -1.859 1.027 0.022

Bond to hydrogen, length, relaxed length, force on H away from its neighbour:
C1–H18 1.270 1.088 -3.527
C1–H19 1.036 1.089 2.228
C1–H20 1.172 1.091 -2.031
C3–H21 0.995 1.089 3.926
C3–H22 1.114 1.092 -0.651
C3–H23 1.030 1.091 2.787
C4–H24 0.963 1.094 5.882
C4–H25 1.014 1.095 3.041
C5–H26 1.088 1.092 0.298
C6–H27 1.073 1.096 0.678
C6–H28 1.156 1.093 -1.226
C7–H29 1.176 1.105 -1.448
C10–H30 1.018 1.080 2.706
C11–H31 1.056 1.078 0.794
C16–H32 1.054 1.079 0.974
C17–H33 1.155 1.082 -2.095

O=C(O)[C@H]1NC(=O)[C@@H]1C(F)F

Energy above the relaxed shape: 0.357 eV

16
positions, forces
O -1.981 -1.779 0.837 -0.799 -0.244 0.460
C -1.023 -1.622 0.146 0.153 1.145 0.105
O -0.190 -2.563 -0.224 0.851 -0.981 -0.451
C -0.565 -0.300 -0.390 -0.837 1.673 -1.015
N -1.438 0.863 0.000 2.102 -0.588 0.519
C -0.437 1.495 0.783 -1.402 -3.076 -2.920
O -0.442 2.483 1.397 0.371 2.133 1.648
C 0.602 0.382 0.341 -1.149 0.775 1.778
C 1.714 0.935 -0.431 0.428 -1.204 -2.919
F 2.498 -0.126 -0.845 -0.141 0.381 0.053
F 1.265 1.533 -1.624 0.350 -0.463 1.527
H -0.491 -3.390 0.161 -0.072 -0.265 0.081
H -0.416 -0.340 -1.492 -0.052 -0.156 0.754
H -2.437 0.953 -0.021 -0.143 -0.012 0.110
H 0.967 -0.143 1.231 0.081 -0.027 -0.334
H 2.374 1.601 0.057 0.260 0.909 0.608

Bond to hydrogen, length, relaxed length, force on H away from its neighbour:
O3–H12 0.961 0.966 0.283
C4–H13 1.113 1.090 -0.748
N5–H14 1.003 1.006 0.139
C8–H15 1.096 1.086 -0.231
C9–H16 1.057 1.089 1.016

COP(=O)(CCCCC(F)(F)F)OC

Energy above the relaxed shape: 3.162 eV

28
positions, forces
C 0.155 -0.078 -4.047 1.632 -7.744 3.251
O -0.061 -0.473 -2.592 -1.432 1.838 0.755
P -1.259 0.346 -1.787 3.881 -0.600 -0.424
O -2.572 0.416 -2.345 -2.164 -0.578 -0.914
C -1.070 -0.293 -0.159 0.883 -3.995 -0.505
C 0.288 -0.353 0.543 1.227 3.625 -3.331
C 0.187 -0.793 1.897 3.277 -5.839 0.437
C 1.627 -0.870 2.564 -2.245 2.603 1.096
C 1.545 -1.422 3.973 3.397 -0.956 -0.200
F 1.287 -2.814 3.889 -1.416 2.736 0.857
F 0.811 -0.592 4.798 0.915 -2.672 -0.990
F 2.879 -1.537 4.490 -2.379 1.189 -0.262
O -0.597 1.761 -1.708 -0.290 2.211 0.161
C -1.521 2.929 -1.585 -0.113 -1.259 0.396
H 0.907 -1.006 -4.240 -1.261 2.736 -0.292
H 0.557 0.832 -4.146 0.963 3.307 -0.576
H -0.740 -0.452 -4.400 -1.808 0.596 -1.918
H -1.463 -1.381 -0.213 0.516 1.463 0.017
H -1.669 0.136 0.545 -2.308 1.659 1.328
H 0.764 0.732 0.538 -0.881 -1.899 -0.184
H 0.949 -0.959 -0.061 0.339 -0.184 0.052
H -0.441 -0.262 2.471 -2.152 1.999 2.104
H -0.178 -1.890 1.863 0.199 1.567 0.311
H 2.404 -1.364 2.079 0.663 -1.475 -1.199
H 2.013 0.182 2.568 -0.389 -0.692 0.625
H -1.847 3.024 -0.495 -0.225 -0.555 -1.579
H -0.878 3.786 -1.697 0.003 0.225 -0.707
H -2.335 2.769 -2.386 1.165 0.694 1.694

Bond to hydrogen, length, relaxed length, force on H away from its neighbour:
C1–H15 1.210 1.085 -2.836
C1–H16 1.000 1.088 3.454
C1–H17 1.032 1.087 2.008
C5–H18 1.158 1.092 -1.550
C5–H19 1.019 1.093 2.972
C6–H20 1.185 1.091 -2.092
C6–H21 1.081 1.090 0.281
C7–H22 1.003 1.092 3.610
C7–H23 1.157 1.092 -1.558
C8–H24 1.041 1.089 1.754
C8–H25 1.121 1.090 -0.781
C14–H26 1.142 1.090 -1.489
C14–H27 1.077 1.085 0.254
C14–H28 1.153 1.086 -2.095